## Computed electron affinities of radicals (gas phase, 298.15 K, from a machine-learned potential, ±0.4 kcal/mol)

{"radical": "CN1C=C[N]C=C1", "anion": "CN1C=C[N-]C=C1", "electron_affinity_kcal_per_mol": 11.8}